Conformers (computed, isolated molecules, atoms numbered as in the SMILES, hydrogens last, machine-learned potential, ±0.4 kJ/mol)

COc1cc(SC)no1:

conformer	shape	relative energy (kJ/mol)
1	C1-O2-C3-C4 0°; C4-C5-S6-C7 -180°	0.00
2	C1-O2-C3-C4 -178°; C4-C5-S6-C7 -180°	1.63

CS(=O)(=O)c1cc(C(=O)O)on1:

conformer	shape	relative energy (kJ/mol)
1	C1-S2-C5-C6 180°; C6-C7-C8-O9 0°; C7-C8-O10-H17 -180°	0.00
2	C1-S2-C5-C6 -180°; C6-C7-C8-O9 180°; C7-C8-O10-H17 180°	0.50
3	C1-S2-C5-C6 179°; C6-C7-C8-O9 0°; C7-C8-O10-H17 0°	10.50
4	C1-S2-C5-C6 180°; C6-C7-C8-O9 -180°; C7-C8-O10-H17 0°	26.28

CS(=O)(=O)c1cc(C=O)no1:

conformer	shape	relative energy (kJ/mol)
1	C1-S2-C5-C6 -118°; C6-C7-C8-O9 0°	0.00
2	C1-S2-C5-C6 180°; C6-C7-C8-O9 0°	8.34
3	C1-S2-C5-C6 -179°; C6-C7-C8-O9 180°	25.16

CS(=O)(=O)c1cc(CO)no1:

conformer	shape	relative energy (kJ/mol)
1	C1-S2-C5-C6 118°; C6-C7-C8-O9 55°; C7-C8-O9-H18 67°	0.00
2	C1-S2-C5-C6 118°; C6-C7-C8-O9 -167°; C7-C8-O9-H18 -32°	2.13
3	C1-S2-C5-C6 -117°; C6-C7-C8-O9 42°; C7-C8-O9-H18 -175°	2.68

CS(=O)(=O)c1cc(Cc2ccccc2)on1:

conformer	shape	relative energy (kJ/mol)
1	C1-S2-C5-C6 179°; C6-C7-C8-C9 1°; C7-C8-C9-C10 87°	0.00
2	C1-S2-C5-C6 176°; C6-C7-C8-C9 -105°; C7-C8-C9-C10 -89°	3.53
3	C1-S2-C5-C6 163°; C6-C7-C8-C9 -108°; C7-C8-C9-C10 88°	3.58
4	C1-S2-C5-C6 -167°; C6-C7-C8-C9 111°; C7-C8-C9-C10 115°	3.64

CS(=O)(=O)c1cc(F)no1:

conformer	shape	relative energy (kJ/mol)
1	C1-S2-C5-C6 119°	0.00
2	C1-S2-C5-C6 180°	7.53